**Effects of one substituent, calculated (gas phase, 298.15 K, ±0.5 kcal/mol)**

Bond dissociation enthalpy:

| substituent | molecule | product | bond dissociation enthalpy (kcal/mol) |
| --- | --- | --- | --- |
| vinyl | C=CCCC(C)C | C=C[CH]CC(C)C + [H] | 85.0 |
| phenyl | CC(C)CCc1ccccc1 | CC(C)C[CH]c1ccccc1 + [H] | 87.6 |
| ethynyl | C#CCCC(C)C | C#C[CH]CC(C)C + [H] | 88.7 |
| formyl | CC(C)CCC=O | CC(C)C[CH]C=O + [H] | 89.8 |
| acetyl | CC(=O)CCC(C)C | CC(=O)[CH]CC(C)C + [H] | 91.1 |
| amino | CC(C)CCN | CC(C)C[CH]N + [H] | 91.4 |
| dimethylamino | CC(C)CCN(C)C | CC(C)C[CH]N(C)C + [H] | 91.8 |
| methylthio | CSCCC(C)C | CS[CH]CC(C)C + [H] | 92.5 |
| cyano | CC(C)CCC#N | CC(C)C[CH]C#N + [H] | 92.7 |
| acetamido | CC(=O)NCCC(C)C | CC(=O)N[CH]CC(C)C + [H] | 93.2 |
| mercapto | CC(C)CCS | CC(C)C[CH]S + [H] | 93.2 |
| carboxy | CC(C)CCC(=O)O | CC(C)C[CH]C(=O)O + [H] | 93.3 |
| carbamoyl | CC(C)CCC(N)=O | CC(C)C[CH]C(N)=O + [H] | 93.6 |
| methoxycarbonyl | COC(=O)CCC(C)C | COC(=O)[CH]CC(C)C + [H] | 94.0 |
| hydroxy | CC(C)CCO | CC(C)C[CH]O + [H] | 94.4 |
| methoxy | COCCC(C)C | CO[CH]CC(C)C + [H] | 94.7 |
| cyclopropyl | CC(C)CCC1CC1 | CC(C)C[CH]C1CC1 + [H] | 96.3 |
| nitro | CC(C)CC[N+](=O)[O-] | CC(C)C[CH][N+](=O)[O-] + [H] | 96.5 |
| chloro | CC(C)CCCl | CC(C)C[CH]Cl + [H] | 97.1 |
| acetoxy | CC(=O)OCCC(C)C | CC(=O)O[CH]CC(C)C + [H] | 97.5 |
| methyl | CCCC(C)C | C[CH]CC(C)C + [H] | 98.2 |
| bromo | CC(C)CCBr | CC(C)C[CH]Br + [H] | 98.3 |
| fluoro | CC(C)CCF | CC(C)C[CH]F + [H] | 98.5 |
| ethyl | CCCCC(C)C | CC[CH]CC(C)C + [H] | 98.6 |
| benzyl | CC(C)CCCc1ccccc1 | CC(C)C[CH]Cc1ccccc1 + [H] | 98.6 |
| tert-butyl | CC(C)CCC(C)(C)C | CC(C)C[CH]C(C)(C)C + [H] | 98.7 |
| isopropyl | CC(C)CCC(C)C | CC(C)[CH]CC(C)C + [H] | 98.8 |
| aminomethyl | CC(C)CCCN | CC(C)C[CH]CN + [H] | 98.8 |
| hydroxymethyl | CC(C)CCCO | CC(C)C[CH]CO + [H] | 98.8 |
| methylsulfonyl | CC(C)CCS(C)(=O)=O | CC(C)C[CH]S(C)(=O)=O + [H] | 99.6 |
| H | CCC(C)C | [CH2]CC(C)C + [H] | 101.2 |
| trifluoromethyl | CC(C)CCC(F)(F)F | CC(C)C[CH]C(F)(F)F + [H] | 101.7 |

Deprotonation enthalpy:

| substituent | molecule | product | deprotonation enthalpy (kcal/mol) |
| --- | --- | --- | --- |
| cyano | N#CCC(O)(C#N)CF | N#CCC([O-])(C#N)CF | 335.2 |
| 4-(trifluoromethyl)phenyl | N#CC(O)(CF)Cc1ccc(C(F)(F)F)cc1 | N#CC([O-])(CF)Cc1ccc(C(F)(F)F)cc1 | 338.4 |
| bromo | N#CC(O)(CF)CBr | N#CC([O-])(CF)CBr | 340.5 |
| formyl | N#CC(O)(CF)CC=O | N#CC([O-])(CF)CC=O | 341.2 |
| trimethylsilyl | C[Si](C)(C)CC(O)(C#N)CF | C[Si](C)(C)CC([O-])(C#N)CF | 344.2 |
| H | CC(O)(C#N)CF | CC([O-])(C#N)CF | 349.5 |

| substituent | molecule | product | deprotonation enthalpy (kcal/mol) |
| --- | --- | --- | --- |
| cyano | N#CCC(=O)OC(=O)CC#N | N#C[CH-]C(=O)OC(=O)CC#N | 316.4 |
| formyl | N#CCC(=O)OC(=O)CC=O | N#CCC(=O)OC(=O)[CH-]C=O | 319.5 |
| 2-thienyl | N#CCC(=O)OC(=O)Cc1cccs1 | N#CCC(=O)OC(=O)[CH-]c1cccs1 | 335.4 |
| dimethylphosphino | CP(C)CC(=O)OC(=O)CC#N | CP(C)[CH-]C(=O)OC(=O)CC#N | 337.8 |
| propargyl | C#CCCC(=O)OC(=O)CC#N | C#CC[CH-]C(=O)OC(=O)CC#N | 339.1 |
| H | CC(=O)OC(=O)CC#N | [CH2-]C(=O)OC(=O)CC#N | 342.9 |